Calculated isomers (isolated molecules, 298.15 K)

C11H11FO (±1 kJ/mol)

isomer                    enthalpy above the lowest of these (kJ/mol)
O/C=C(/c1ccc(F)cc1)C1CC1  0.0
O/C=C(\c1ccc(F)cc1)C1CC1  4.4

C9H11NO (±0.9 kJ/mol)

isomer                enthalpy above the lowest of these (kJ/mol)
C#CC/C=N\C(=O)CC1CC1  1.0
C#CC/C=N/C(=O)CC1CC1  0.0

C8H10O (±0.8 kJ/mol)

isomer              enthalpy above the lowest of these (kJ/mol)
C=C(/C=C/C=O)C1CC1  0.0
C=C(/C=C\C=O)C1CC1  22.2

C12H10O3 (±3 kJ/mol)

isomer                      enthalpy above the lowest of these (kJ/mol)
COc1cccc2ccc(C(=O)O)cc12    0.0
C#Cc1cccc(C(=O)CC(=O)OC)c1  206.0
O=C(O)c1ccc2cc(C3CC3)oc2c1  84.8
CC(=O)c1ccc(Oc2ccccc2)o1    150.6
CC(=O)Oc1cocc1-c1ccccc1     106.5

C7H12O3S (±0.9 kJ/mol)

isomer                        enthalpy above the lowest of these (kJ/mol)
C=CC[C@@H](O)/C=C\S(C)(=O)=O  10.0
C=CC[C@@H](O)/C=C/S(C)(=O)=O  0.0

C11H14FN (±2 kJ/mol)

isomer                      enthalpy above the lowest of these (kJ/mol)
Nc1ccc([C@@H](F)CC2CC2)cc1  54.5
CC(C)CC(=N)c1ccc(F)cc1      0.0